**Vibrations of C=C(C)/C=C/C=C\Cc1ccccc1, C14H16, calculated (gas phase, harmonic)**

Harmonic vibrations (cm^-1): 14, 20, 42, 97, 98, 168, 202, 210, 216, 265, 316, 359, 410, 415, 439, 490, 515, 519, 593, 620, 628, 704, 711, 755, 762, 842, 859, 860, 880, 906, 922, 937, 970, 987, 998, 1004, 1009, 1012, 1020, 1042, 1050, 1067, 1099, 1139, 1172, 1199, 1208, 1223, 1262, 1293, 1308, 1330, 1339, 1352, 1366, 1413, 1433, 1454, 1485, 1490, 1492, 1506, 1532, 1632, 1634, 1652, 1675, 1688, 3035, 3045, 3090, 3096, 3133, 3141, 3145, 3147, 3167, 3169, 3171, 3178, 3185, 3194, 3206, 3238
Zero-point energy: 6.984 eV
Entropy at 298.15 K (vibrations below 60 cm^-1 counted as 60): 487.7 J/(mol K)
Rotational constants (GHz): 1.524, 0.263, 0.243